**Binding of pairs of molecules (calculated, isolated molecules, best geometry found, against the relaxed molecules far apart, ±0.004 eV)**

pair: binding energy (eV)
S=CC1CC1 with C#N: 0.212
O=C(O)/C=C/Br with FC(F)F: 0.233
CC(C)[C@@H]1CS1 with F: 0.347

14
S=CC1CC1 and C#N, binding energy 0.212 eV
S -0.355 1.644 -1.866
C -0.177 0.603 -0.634
C -0.917 0.629 0.615
C -1.221 -0.708 1.276
C -0.185 0.172 1.869
H 0.556 -0.204 -0.709
H -1.648 1.416 0.722
H -0.898 -1.595 0.752
H -2.179 -0.783 1.765
H -0.418 0.712 2.772
H 0.851 -0.110 1.752
C 2.188 -0.570 -2.792
N 2.882 -1.461 -2.557
H 1.521 0.255 -2.964

14
O=C(O)/C=C/Br and FC(F)F, binding energy 0.233 eV
O 0.600 0.143 0.199
C -0.432 0.726 -0.041
O -1.607 0.107 -0.205
C -0.570 2.189 -0.191
C 0.515 2.949 -0.061
Br 0.476 4.807 -0.235
H -1.450 -0.843 -0.103
H -1.547 2.593 -0.405
H 1.488 2.532 0.152
F 0.712 -3.908 1.139
C 0.553 -2.989 0.194
F 0.936 -3.505 -0.967
F -0.767 -2.724 0.105
H 1.092 -2.077 0.420

18
CC(C)[C@@H]1CS1 and F, binding energy 0.347 eV
C -0.147 -1.816 0.291
C -0.098 -0.424 -0.320
C -1.026 -0.316 -1.527
C -0.491 0.623 0.692
C 0.035 1.999 0.594
S 0.695 1.062 2.011
H 0.533 -1.894 1.139
H 0.137 -2.569 -0.443
H -1.156 -2.048 0.639
H 0.925 -0.213 -0.639
H -0.748 -1.045 -2.287
H -0.983 0.677 -1.975
H -2.060 -0.513 -1.237
H -1.498 0.527 1.083
H -0.605 2.826 0.866
H 0.763 2.199 -0.180
F 3.211 0.383 0.344
H 2.514 0.541 0.949